## Reaction enthalpies from bond strengths, computed (isolated molecules, 298.15 K, bond dissociation enthalpies in kJ/mol, ±1.8 kJ/mol)

NC(=O)N1CC1 + [H][H] → NC=O + C1CN1; broken C-N in NC(=O)N1CC1 352.8, H-H in [H][H] 435.4; formed C-H in NC=O 392.6, N-H in C1CN1 391.7; ΔH 788.2 - 784.3 = 3.9 kJ/mol

NCN1CC1 + F → FN1CC1 + CN; broken N-C in NCN1CC1 315.0, F-H in F 570.3; formed N-F in FN1CC1 285.5, C-H in CN 387.8; ΔH 885.3 - 673.3 = 212.0 kJ/mol